**Isomers, computed (gas phase, 298.15 K, machine-learned potential, ±0.2 kcal/mol)**

**C6H8F4O2S**

isomer	relative enthalpy (kcal/mol)
CO[C@@]1(C[C@H](O)C(F)(F)F)S[C@@H]1F	0.0
CO[C@@]1(C[C@@H](O)C(F)(F)F)S[C@@H]1F	0.6
CO[C@@]1(C[C@H](O)C(F)(F)F)S[C@H]1F	1.8
CO[C@@]1(C[C@@H](O)C(F)(F)F)S[C@H]1F	2.8

**C7H9NO3**

isomer	relative enthalpy (kcal/mol)
COC/C(O)=C/C(=O)CC#N	0.0
COC/C(O)=C\C(=O)CC#N	5.4

**C9H18N2S**

isomer	relative enthalpy (kcal/mol)
C1CC[C@@H]2CSCNC[C@@H]2NC1	0.0
C1CC[C@@H]2CSCNC[C@H]2NC1	1.7